**Calculated conformers (gas phase, atoms numbered as in the SMILES, hydrogens last, ±0.4 kJ/mol)**

**COCC(=O)N[C@@H]1CC[C@@H]([Si](C)(C)C)C1**

| conformer | shape | relative energy (kJ/mol) |
| --- | --- | --- |
| 1 | C1-O2-C3-C4 178°; O2-C3-C4-O5 177°; C3-C4-N6-C7 -180°; C4-N6-C7-C8 -77°; C9-C10-Si11-C12 176° | 0.00 |
| 2 | C1-O2-C3-C4 -180°; O2-C3-C4-O5 179°; C3-C4-N6-C7 179°; C4-N6-C7-C8 -85°; C9-C10-Si11-C12 65° | 0.85 |
| 3 | C1-O2-C3-C4 179°; O2-C3-C4-O5 178°; C3-C4-N6-C7 179°; C4-N6-C7-C8 -83°; C9-C10-Si11-C12 -56° | 0.93 |
| 4 | C1-O2-C3-C4 -82°; O2-C3-C4-O5 164°; C3-C4-N6-C7 -178°; C4-N6-C7-C8 -76°; C9-C10-Si11-C12 -62° | 1.63 |
| 5 | C1-O2-C3-C4 -180°; O2-C3-C4-O5 -178°; C3-C4-N6-C7 -178°; C4-N6-C7-C8 -155°; C9-C10-Si11-C12 -59° | 2.08 |

**COCC(=O)N[C@@H]1CS[C@H](OC(F)(F)F)C1**

| conformer | shape | relative energy (kJ/mol) |
| --- | --- | --- |
| 1 | C1-O2-C3-C4 178°; O2-C3-C4-O5 175°; C3-C4-N6-C7 178°; C4-N6-C7-C8 -83°; S9-C10-O11-C12 141° | 0.00 |
| 2 | C1-O2-C3-C4 180°; O2-C3-C4-O5 -179°; C3-C4-N6-C7 -179°; C4-N6-C7-C8 -155°; S9-C10-O11-C12 142° | 1.90 |
| 3 | C1-O2-C3-C4 -78°; O2-C3-C4-O5 16°; C3-C4-N6-C7 178°; C4-N6-C7-C8 -76°; S9-C10-O11-C12 91°; hydrogen bond N6-H···O11 2.18 Å | 3.09 |
| 4 | C1-O2-C3-C4 74°; O2-C3-C4-O5 -2°; C3-C4-N6-C7 177°; C4-N6-C7-C8 -79°; S9-C10-O11-C12 91°; hydrogen bond N6-H···O11 2.17 Å | 3.13 |
| 5 | C1-O2-C3-C4 -82°; O2-C3-C4-O5 161°; C3-C4-N6-C7 180°; C4-N6-C7-C8 -78°; S9-C10-O11-C12 146° | 3.32 |

**COCC(=O)Nc1n[nH]c([Si](C)(C)CC(C)(C)C)n1**

| conformer | shape | relative energy (kJ/mol) |
| --- | --- | --- |
| 1 | C1-O2-C3-C4 81°; O2-C3-C4-O5 -162°; C3-C4-N6-C7 179°; C4-N6-C7-N8 -2°; N9-C10-Si11-C12 -3° | 0.00 |
| 2 | C1-O2-C3-C4 -81°; O2-C3-C4-O5 162°; C3-C4-N6-C7 179°; C4-N6-C7-N8 9°; N9-C10-Si11-C12 115° | 0.06 |
| 3 | C1-O2-C3-C4 -179°; O2-C3-C4-O5 -172°; C3-C4-N6-C7 -178°; C4-N6-C7-N8 144°; N9-C10-Si11-C12 110° | 0.85 |
| 4 | C1-O2-C3-C4 -179°; O2-C3-C4-O5 -179°; C3-C4-N6-C7 180°; C4-N6-C7-N8 5°; N9-C10-Si11-C12 169° | 1.94 |
| 5 | C1-O2-C3-C4 81°; O2-C3-C4-O5 -162°; C3-C4-N6-C7 178°; C4-N6-C7-N8 6°; N9-C10-Si11-C12 9° | 4.45 |

**COCC(=O)Nc1nc(C(N)=O)cs1**

| conformer | shape | relative energy (kJ/mol) |
| --- | --- | --- |
| 1 | C1-O2-C3-C4 176°; O2-C3-C4-O5 178°; C3-C4-N6-C7 -179°; C4-N6-C7-N8 180°; N8-C9-C10-N11 1° | 0.00 |
| 2 | C1-O2-C3-C4 -83°; O2-C3-C4-O5 163°; C3-C4-N6-C7 -178°; C4-N6-C7-N8 179°; N8-C9-C10-N11 0° | 2.99 |
| 3 | C1-O2-C3-C4 75°; O2-C3-C4-O5 -4°; C3-C4-N6-C7 179°; C4-N6-C7-N8 180°; N8-C9-C10-N11 0° | 19.80 |
| 4 | C1-O2-C3-C4 179°; O2-C3-C4-O5 -180°; C3-C4-N6-C7 -179°; C4-N6-C7-N8 180°; N8-C9-C10-N11 157° | 25.84 |

**COCC(=O)c1cc(S(C)(=O)=O)nnn1**

| conformer | shape | relative energy (kJ/mol) |
| --- | --- | --- |
| 1 | C1-O2-C3-C4 76°; O2-C3-C4-O5 -2°; C3-C4-C6-C7 180°; C7-C8-S9-C10 142° | 0.00 |
| 2 | C1-O2-C3-C4 77°; O2-C3-C4-O5 -3°; C3-C4-C6-C7 180°; C7-C8-S9-C10 -148° | 0.35 |
| 3 | C1-O2-C3-C4 76°; O2-C3-C4-O5 -3°; C3-C4-C6-C7 180°; C7-C8-S9-C10 -170° | 1.13 |
| 4 | C1-O2-C3-C4 -180°; O2-C3-C4-O5 -1°; C3-C4-C6-C7 -178°; C7-C8-S9-C10 -143° | 3.48 |
| 5 | C1-O2-C3-C4 162°; O2-C3-C4-O5 122°; C3-C4-C6-C7 159°; C7-C8-S9-C10 -145° | 4.71 |

**COCC(=O)c1ccc(C)o1**

| conformer | shape | relative energy (kJ/mol) |
| --- | --- | --- |
| 1 | C1-O2-C3-C4 -75°; O2-C3-C4-O5 1°; C3-C4-C6-C7 178° | 0.00 |
| 2 | C1-O2-C3-C4 -69°; O2-C3-C4-O5 142°; C3-C4-C6-C7 0° | 0.53 |
| 3 | C1-O2-C3-C4 -178°; O2-C3-C4-O5 158°; C3-C4-C6-C7 1° | 4.04 |
| 4 | C1-O2-C3-C4 -70°; O2-C3-C4-O5 111°; C3-C4-C6-C7 173° | 4.26 |
| 5 | C1-O2-C3-C4 74°; O2-C3-C4-O5 -2°; C3-C4-C6-C7 0° | 5.10 |